## Computed electron affinities of radicals (isolated molecules, 298.15 K, machine-learned potential, ±0.5 kcal/mol)

radical	anion	electron affinity (kcal/mol)
C=CC1[CH]C(=O)N(CO)C1	C=CC1[CH-]C(=O)N(CO)C1	46.0
C=CC1CC(=O)N(C[O])C1	C=CC1CC(=O)N(C[O-])C1	57.8
C=CC1[CH]C(=O)N(Cc2ccccc2)C1	C=CC1[CH-]C(=O)N(Cc2ccccc2)C1	41.2
C=CC1[CH]C(=O)N(N)C1	C=CC1[CH-]C(=O)N(N)C1	41.8
C=CC1CC(=O)N([NH])C1	C=CC1CC(=O)N([NH-])C1	23.0